Calculated electron affinities of radicals (isolated molecules, 298.15 K, from a machine-learned potential, ±1.8 kJ/mol)

radical,anion,electron affinity (kJ/mol)
O=C1[CH]C(CO)CO1,O=C1[CH-]C(CO)CO1,197
[O]CC1COC(=O)C1,O=C1CC(C[O-])CO1,248
O=C1[CH]C(F)CO1,O=C1[CH-]C(F)CO1,245
O=C1[CH]C(O)CO1,O=C1[CH-]C(O)CO1,229
[O]C1COC(=O)C1,O=C1CC([O-])CO1,263
O=C1[CH]C(S)CO1,O=C1[CH-]C(S)CO1,214
O=C1CC([S])CO1,O=C1CC([S-])CO1,271
O=C1[CH]C(c2ccc(C(F)(F)F)cc2)CO1,O=C1[CH-]C(c2ccc(C(F)(F)F)cc2)CO1,221
O=C1[CH]C(c2ccc(Cl)cc2)CO1,O=C1[CH-]C(c2ccc(Cl)cc2)CO1,211